Calculated bond lengths and angles (isolated molecules, atoms numbered as in the SMILES, hydrogens last)

**CC(=O)Oc1cc(N(C)C)on1**

bond: length (Å)
- C1-C2: 1.497
- C2=O3: 1.197
- C2-O4: 1.366
- O4-C5: 1.364
- C5:C6: 1.415
- C6:C7: 1.368
- C7-N8: 1.362
- N8-C9: 1.454
- N8-C10: 1.449
- C7:O11: 1.341
- O11:N12: 1.407
- N12:C5: 1.306

angle: value (degrees)
- C1-C2-O3: 126.4
- C1-C2-O4: 109.2
- O3-C2-O4: 124.4
- C2-O4-C5: 120.6
- O4-C5-C6: 130.6
- O4-C5-N12: 114.8
- C6-C5-N12: 114.4
- C5-C6-C7: 101.8
- C6-C7-N8: 132.3
- C6-C7-O11: 110.7
- N8-C7-O11: 116.9
- C7-N8-C9: 117.6
- C7-N8-C10: 115.2
- C9-N8-C10: 115.6

**CC(=O)c1cc(C(C)C)on1**

bond: length (Å)
- C1-C2: 1.500
- C2=O3: 1.213
- C2-C4: 1.488
- C4:C5: 1.419
- C5:C6: 1.355
- C6-C7: 1.490
- C7-C8: 1.528
- C7-C9: 1.528
- C6:O10: 1.354
- O10:N11: 1.384
- N11:C4: 1.312

angle: value (degrees)
- C1-C2-O3: 123.3
- C1-C2-C4: 117.6
- O3-C2-C4: 119.1
- C2-C4-C5: 127.5
- C2-C4-N11: 120.5
- C5-C4-N11: 112.0
- C4-C5-C6: 103.7
- C5-C6-C7: 133.9
- C5-C6-O10: 109.5
- C7-C6-O10: 116.6
- C6-C7-C8: 110.8
- C6-C7-C9: 110.9
- C8-C7-C9: 111.2
- C6-O10-N11: 109.4